Vibrations (calculated, isolated molecules, harmonic):

**O=C(/C=C\C1CCC1)Cc1ccc([N+](=O)[O-])cc1, C14H15NO3**

Vibrational wavenumbers, cm⁻¹: 11, 21, 25, 39, 56, 68, 113, 121, 165, 197, 225, 264, 326, 332, 354, 372, 416, 418, 476, 501, 529, 602, 615, 640, 685, 695, 728, 754, 773, 788, 800, 836, 853, 870, 878, 891, 915, 939, 954, 961, 985, 989, 1000, 1004, 1036, 1044, 1102, 1112, 1130, 1134, 1149, 1198, 1204, 1220, 1234, 1237, 1248, 1257, 1267, 1276, 1281, 1298, 1336, 1346, 1350, 1386, 1447, 1459, 1480, 1484, 1492, 1517, 1534, 1585, 1648, 1654, 1660, 1738, 3051, 3060, 3061, 3071, 3097, 3117, 3125, 3128, 3130, 3141, 3169, 3185, 3188, 3234, 3235
Zero-point energy: 166.9 kcal/mol
Entropy at 298.15 K (vibrations below 60 cm^-1 counted as 60): 550.7 J/(mol K)
Rotational constants (GHz): 0.934, 0.156, 0.149

**O=C(/C=C/[C@@H]1CO1)CC(F)F, C7H8F2O2**

Vibrational wavenumbers, cm⁻¹: 27, 40, 85, 92, 126, 145, 176, 263, 314, 364, 410, 501, 548, 575, 598, 739, 810, 838, 885, 914, 954, 964, 1006, 1047, 1073, 1085, 1100, 1143, 1159, 1166, 1175, 1240, 1273, 1294, 1318, 1358, 1402, 1428, 1439, 1465, 1525, 1688, 1755, 3057, 3108, 3115, 3140, 3143, 3174, 3187, 3217
Zero-point energy: 89.6 kcal/mol
Entropy at 298.15 K (vibrations below 60 cm^-1 counted as 60): 442.1 J/(mol K)
Rotational constants (GHz): 3.044, 0.387, 0.373

**O=C(/C=C\[C@@H]1CO1)CC(F)F, C7H8F2O2**

Vibrational wavenumbers, cm⁻¹: 25, 34, 59, 90, 108, 198, 232, 274, 315, 367, 429, 465, 551, 563, 615, 755, 765, 847, 849, 910, 919, 948, 1012, 1049, 1086, 1093, 1135, 1147, 1160, 1162, 1175, 1241, 1261, 1269, 1334, 1366, 1401, 1439, 1463, 1472, 1526, 1671, 1746, 3058, 3112, 3112, 3141, 3159, 3185, 3206, 3217
Zero-point energy: 89.7 kcal/mol
Entropy at 298.15 K (vibrations below 60 cm^-1 counted as 60): 440.8 J/(mol K)
Rotational constants (GHz): 3.664, 0.393, 0.380